Conformers of CO[C@@H](O[C@@H]([C@@H](Cl)c1[nH]nnc1C=O)S(N)(=O)=O)B(O)O, calculated (gas phase, atoms numbered as in the SMILES, hydrogens last, machine-learned potential, ±0.1 kcal/mol)

conformer	shape	relative energy (kcal/mol)
1	C1-O2-C3-O4 -69°; O2-C3-O4-C5 -122°; C3-O4-C5-C6 99°; O4-C5-C6-Cl7 -94°; C5-C6-C8-N9 -68°; hydrogen bond N9-H···O2 1.98 Å; hydrogen bond N16-H···O14 1.98 Å; hydrogen bond O20-H···O17 1.96 Å	0.00
2	C1-O2-C3-O4 -74°; O2-C3-O4-C5 -59°; C3-O4-C5-C6 157°; O4-C5-C6-Cl7 -74°; C5-C6-C8-N9 -61°; hydrogen bond N16-H···O14 2.16 Å	1.96
3	C1-O2-C3-O4 144°; O2-C3-O4-C5 -83°; C3-O4-C5-C6 127°; O4-C5-C6-Cl7 62°; C5-C6-C8-N9 -108°	6.94
4	C1-O2-C3-O4 -61°; O2-C3-O4-C5 -96°; C3-O4-C5-C6 150°; O4-C5-C6-Cl7 -66°; C5-C6-C8-N9 102°; hydrogen bond O21-H···O18 2.19 Å	9.60